Calculated electron affinities of radicals (gas phase, 298.15 K, from a machine-learned potential, ±0.02 eV)

radical: anion | electron affinity (eV)
CSC1CCC[C]1C(N)=O: CSC1CCC[C-]1C(N)=O | 1.657
CSC1CCCC1C([NH])=O: CSC1CCCC1C([NH-])=O | 3.140
CSC1CCC[C]1C=O: CSC1CCC[C-]1C=O | 1.927
CSC1CCCC1C[NH]: CSC1CCCC1C[NH-] | 0.941
CSC1CCCC1C[O]: CSC1CCCC1C[O-] | 2.260